**Enthalpies of homolysis, calculated (gas phase, 298.15 K, some bonds left out, ±1.8 kJ/mol)**

**COCNCBr**

{"bond": "N-H", "radicals_formed": "COC[N]CBr + [H]", "enthalpy_of_homolysis_kj_per_mol": 422}
{"bond": "C-H", "radicals_formed": "[CH2]OCNCBr + [H]", "enthalpy_of_homolysis_kj_per_mol": 406}
{"bond": "C-H", "radicals_formed": "COCN[CH]Br + [H]", "enthalpy_of_homolysis_kj_per_mol": 404}
{"bond": "C-H", "radicals_formed": "CO[CH]NCBr + [H]", "enthalpy_of_homolysis_kj_per_mol": 394}
{"bond": "C-N", "radicals_formed": "COC[NH] + [CH2]Br", "enthalpy_of_homolysis_kj_per_mol": 368}
{"bond": "C-N", "radicals_formed": "[CH2]OC + [NH]CBr", "enthalpy_of_homolysis_kj_per_mol": 367}
{"bond": "C-O", "radicals_formed": "[CH3] + [O]CNCBr", "enthalpy_of_homolysis_kj_per_mol": 350}
{"bond": "C-O", "radicals_formed": "C[O] + [CH2]NCBr", "enthalpy_of_homolysis_kj_per_mol": 346}
{"bond": "C-Br", "radicals_formed": "[CH2]NCOC + [Br]", "enthalpy_of_homolysis_kj_per_mol": 287}

**COCOC(=O)CN**

{"bond": "N-H", "radicals_formed": "COCOC(=O)C[NH] + [H]", "enthalpy_of_homolysis_kj_per_mol": 419}
{"bond": "C-H", "radicals_formed": "[CH2]OCOC(=O)CN + [H]", "enthalpy_of_homolysis_kj_per_mol": 410}
{"bond": "C-H", "radicals_formed": "CO[CH]OC(=O)CN + [H]", "enthalpy_of_homolysis_kj_per_mol": 409}
{"bond": "C-O", "radicals_formed": "COC[O] + NC[C]=O", "enthalpy_of_homolysis_kj_per_mol": 400}
{"bond": "C-O", "radicals_formed": "C[O] + [CH2]OC(=O)CN", "enthalpy_of_homolysis_kj_per_mol": 370}
{"bond": "C-C", "radicals_formed": "COCO[C]=O + [CH2]N", "enthalpy_of_homolysis_kj_per_mol": 356}
{"bond": "C-N", "radicals_formed": "[CH2]C(=O)OCOC + [NH2]", "enthalpy_of_homolysis_kj_per_mol": 345}
{"bond": "C-O", "radicals_formed": "[CH3] + NCC(=O)OC[O]", "enthalpy_of_homolysis_kj_per_mol": 344}
{"bond": "C-H", "radicals_formed": "COCOC(=O)[CH]N + [H]", "enthalpy_of_homolysis_kj_per_mol": 338}

**CC(C#N)CC=O**

{"bond": "C-C", "radicals_formed": "C[CH]CC=O + [C]#N", "enthalpy_of_homolysis_kj_per_mol": 497}
{"bond": "C-H", "radicals_formed": "[CH2]C(C#N)CC=O + [H]", "enthalpy_of_homolysis_kj_per_mol": 431}
{"bond": "C-H", "radicals_formed": "CC(C#N)[CH]C=O + [H]", "enthalpy_of_homolysis_kj_per_mol": 388}
{"bond": "C-H", "radicals_formed": "C[C](C#N)CC=O + [H]", "enthalpy_of_homolysis_kj_per_mol": 380}
{"bond": "C-H", "radicals_formed": "CC(C#N)C[C]=O + [H]", "enthalpy_of_homolysis_kj_per_mol": 377}
{"bond": "C-C", "radicals_formed": "[CH2]C(C)C#N + [CH]=O", "enthalpy_of_homolysis_kj_per_mol": 353}
{"bond": "C-C", "radicals_formed": "[CH3] + N#C[CH]CC=O", "enthalpy_of_homolysis_kj_per_mol": 345}
{"bond": "C-C", "radicals_formed": "C[CH]C#N + [CH2]C=O", "enthalpy_of_homolysis_kj_per_mol": 310}

**[SiH3]N1CC1**

{"bond": "C-H", "radicals_formed": "[SiH3]N1[CH]C1 + [H]", "enthalpy_of_homolysis_kj_per_mol": 431}
{"bond": "Si-H", "radicals_formed": "[SiH2]N1CC1 + [H]", "enthalpy_of_homolysis_kj_per_mol": 381}
{"bond": "N-Si", "radicals_formed": "[SiH3] + C1C[N]1", "enthalpy_of_homolysis_kj_per_mol": 379}

**C#CC1=NCCO1**

{"bond": "C-C", "radicals_formed": "[C]#C + [C]1=NCCO1", "enthalpy_of_homolysis_kj_per_mol": 577}
{"bond": "C-H", "radicals_formed": "[C]#CC1=NCCO1 + [H]", "enthalpy_of_homolysis_kj_per_mol": 561}
{"bond": "C-H", "radicals_formed": "C#CC1=NC[CH]O1 + [H]", "enthalpy_of_homolysis_kj_per_mol": 399}
{"bond": "C-H", "radicals_formed": "C#CC1=N[CH]CO1 + [H]", "enthalpy_of_homolysis_kj_per_mol": 349}